Computed positions (Å), displacements from the relaxed shape (Å), forces (eV/Å, ±0.009) and work on the way back, half of force times distance (eV), a distorted molecule. Atoms in the order of the SMILES, hydrogens last

O=C[C@H](F)/C=C\c1ccncc1:

atom x y z dx dy dz Fx Fy Fz work
O1 2.446 -1.819 0.351 -0.004 0.085 -0.056 1.212 -1.258 2.977 0.139
C2 2.559 -1.648 -0.806 0.064 -0.037 -0.046 -3.776 2.135 -0.497 0.149
C3 1.295 -0.920 -1.400 -0.073 -0.033 0.079 8.861 3.040 -4.847 0.565
F4 1.636 -1.091 -2.847 0.080 0.021 -0.009 -1.192 -0.168 1.023 0.054
C5 1.325 0.545 -1.274 -0.091 -0.039 -0.038 2.810 2.470 0.071 0.177
C6 0.608 1.354 -0.471 0.021 0.064 -0.014 -1.625 -3.209 0.621 0.124
C7 -0.513 0.805 0.391 0.020 0.025 0.046 1.353 -0.854 -0.954 0.019
C8 -1.753 1.461 0.433 -0.037 -0.059 0.024 3.754 5.252 -4.364 0.277
C9 -2.754 1.081 1.120 0.029 0.047 -0.031 -4.564 -3.624 3.892 0.212
N10 -2.737 -0.140 1.873 0.012 -0.027 0.037 -1.373 2.720 -1.031 0.064
C11 -1.641 -0.779 1.793 -0.032 0.025 0.002 3.303 -1.762 -0.438 0.075
C12 -0.434 -0.411 1.039 0.049 -0.003 -0.035 -2.943 1.583 0.968 0.091
H13 3.371 -1.884 -1.440 0.006 -0.041 -0.045 1.094 -0.375 -0.844 -0.030
H14 0.471 -1.333 -1.197 0.058 -0.012 -0.009 -6.323 -3.515 1.458 0.169
H15 2.261 1.069 -1.799 0.069 -0.034 -0.014 -2.266 -1.375 0.860 0.061
H16 0.713 2.384 -0.449 -0.007 0.019 -0.011 0.479 1.787 -0.172 -0.016
H17 -1.813 2.484 -0.182 -0.005 0.026 -0.061 0.012 -2.317 1.408 0.073
H18 -3.711 1.590 1.171 -0.001 -0.001 -0.030 0.262 0.050 -0.069 -0.001
H19 -1.538 -1.720 2.345 0.049 0.001 -0.019 -0.339 0.252 -0.035 0.008
H20 0.435 -0.970 1.167 0.015 0.030 0.048 1.264 -0.831 -0.027 0.004

Sum of the work: 2.214 eV. Energy above the relaxed shape: 2.177 eV